# Vibrations of NS(=O)(=O)[C@H]1[C@H]2CCN[C@H]2C[C@@H]1B(O)O, C7H15BN2O4S (computed, isolated molecules, harmonic)

Vibrational wavenumbers, cm⁻¹: 51, 60, 62, 90, 150, 162, 190, 201, 229, 264, 291, 292, 316, 384, 416, 442, 461, 510, 548, 558, 572, 586, 635, 650, 653, 701, 764, 779, 818, 848, 865, 897, 915, 941, 951, 973, 1005, 1016, 1041, 1064, 1079, 1090, 1104, 1124, 1134, 1152, 1161, 1171, 1202, 1218, 1233, 1260, 1276, 1297, 1312, 1327, 1330, 1334, 1357, 1374, 1379, 1398, 1416, 1433, 1440, 1487, 1503, 1526, 1593, 2963, 2999, 3024, 3034, 3042, 3076, 3096, 3098, 3124, 3138, 3536, 3546, 3650, 3686, 3851
Zero-point energy: 651.5 kJ/mol
Entropy at 298.15 K (vibrations below 60 cm^-1 counted as 60): 499.2 J/(mol K)
Rotational constants (GHz): 0.665, 0.550, 0.343